Heats of reaction, computed (gas phase, 298.15 K, machine-learned potential, ±0.03 eV):

reaction: type, heat of reaction (eV)
CN(C)c1ccncc1N(C)C + ClCl -> CN(C)c1ccnc(Cl)c1N(C)C + Cl: chlorination of the aromatic ring, -1.149